Reaction enthalpies from bond strengths, computed (isolated molecules, 298.15 K, bond dissociation enthalpies in kJ/mol, machine-learned potential, ±2 kJ/mol)

N#COCc1nn[nH]n1 + O → OCc1nn[nH]n1 + N#CO: ΔH 8.3 kJ/mol
  broken: C-O in N#COCc1nn[nH]n1 223.4, O-H in O 496.4
  formed: C-O in OCc1nn[nH]n1 352.1, O-H in N#CO 359.4

OCc1ccnc(O)c1 + ClCl → Cl + OCc1cc(O)ncc1Cl: ΔH -119.5 kJ/mol
  broken: H-C in OCc1ccnc(O)c1 480.7, Cl-Cl in ClCl 242.0
  formed: H-Cl in Cl 431.1, C-Cl in OCc1cc(O)ncc1Cl 411.1

Nc1ccc(C=CC(=O)CS)cc1 + N → NCC(=O)C=Cc1ccc(N)cc1 + S: ΔH 17.0 kJ/mol
  broken: C-S in Nc1ccc(C=CC(=O)CS)cc1 285.7, N-H in N 448.6
  formed: C-N in NCC(=O)C=Cc1ccc(N)cc1 336.8, S-H in S 380.5

O=C(O)C=C=Cc1ccc(Cl)cc1 + Cl → O=C(O)C=C=Cc1ccc(Cl)cc1Cl + [H][H]: ΔH 67.0 kJ/mol
  broken: C-H in O=C(O)C=C=Cc1ccc(Cl)cc1 474.2, Cl-H in Cl 431.1
  formed: C-Cl in O=C(O)C=C=Cc1ccc(Cl)cc1Cl 402.9, H-H in [H][H] 435.4